Effects of one substituent, calculated (isolated molecules, 298.15 K, from a machine-learned potential, ±0.5 kcal/mol)

Bond dissociation enthalpy

substituent: molecule | product | bond dissociation enthalpy (kcal/mol)
- phenyl: OCc1cccc(-c2ccccc2)c1 | OCc1[c]ccc(-c2ccccc2)c1 + [H] | 112.2
- hydroxymethyl: OCc1cccc(CO)c1 | OCc1[c]ccc(CO)c1 + [H] | 112.9
- methoxycarbonyl: COC(=O)c1cccc(CO)c1 | COC(=O)c1cc[c]c(CO)c1 + [H] | 113.0
- trifluoromethyl: OCc1cccc(C(F)(F)F)c1 | OCc1[c]ccc(C(F)(F)F)c1 + [H] | 113.0
- cyano: N#Cc1cccc(CO)c1 | N#Cc1cc[c]c(CO)c1 + [H] | 113.0
- methyl: Cc1cccc(CO)c1 | Cc1cc[c]c(CO)c1 + [H] | 113.1
- carboxy: O=C(O)c1cccc(CO)c1 | O=C(O)c1cc[c]c(CO)c1 + [H] | 113.4
- mercapto: OCc1cccc(S)c1 | OCc1[c]ccc(S)c1 + [H] | 113.4

Proton affinity

substituent: molecule | product | proton affinity (kcal/mol)
- formyl: CN(C)c1cc(C=O)on1 | CN(C)c1cc(C=O)o[nH+]1 | 213.6
- fluoro: CN(C)c1cc(F)on1 | CN(C)c1cc(F)o[nH+]1 | 215.6
- carbamoyl: CN(C)c1cc(C(N)=O)on1 | CN(C)c1cc(C(N)=O)o[nH+]1 | 216.4
- H: CN(C)c1ccon1 | CN(C)c1cco[nH+]1 | 219.7
- 4-(trifluoromethyl)phenyl: CN(C)c1cc(-c2ccc(C(F)(F)F)cc2)on1 | CN(C)c1cc(-c2ccc(C(F)(F)F)cc2)o[nH+]1 | 221.3
- methyl: Cc1cc(N(C)C)no1 | Cc1cc(N(C)C)[nH+]o1 | 224.5
- cyclopropyl: CN(C)c1cc(C2CC2)on1 | CN(C)c1cc(C2CC2)o[nH+]1 | 226.6
- amino: CN(C)c1cc(N)on1 | CN(C)c1cc(N)o[nH+]1 | 230.2